Geometry (computed, gas phase, Å, at the energy minimum)

O=C(Oc1ccsn1)C1CCCC1, C9H11NO2S

Rotational constants (GHz): 2.291, 0.322, 0.298

24
C9H11NO2S
H -0.2570 0.8543 -3.6703
C 0.0062 -0.2769 0.5463
O -1.0172 -0.8045 0.8785
C 0.7703 -0.4976 -0.7274
C 0.0638 1.0948 2.4675
H -0.2532 1.3415 -1.3121
H -0.3423 -2.3729 -0.9111
H 1.8192 -0.6101 -0.4562
H -0.6470 -1.7833 -3.5291
C -0.4558 0.2408 3.4750
H -1.2865 0.6728 5.4668
O 0.6360 0.6866 1.2886
N 0.0799 2.3803 2.7051
H 1.4675 1.3847 -1.6451
H -1.5321 -0.8120 -2.3521
C 0.2728 0.1514 -3.0297
C -0.8481 1.0009 4.5391
H 1.1955 -0.1362 -3.5384
C 0.2527 -1.7049 -1.5291
H 1.1031 -2.2658 -1.9171
S -0.5472 2.6406 4.2011
C 0.5913 0.7418 -1.6554
H -0.5379 -0.8282 3.3959
C -0.5342 -1.0980 -2.6910

O=C(Oc1cn[nH]c1)[C@H]1CC[C@H]([N+](=O)[O-])CCC[C@H]1Cl, C12H16ClN3O4

Rotational constants (GHz): 0.445, 0.196, 0.150

36
C12H16ClN3O4
C -1.2876 -1.5599 -0.2198
H -0.5931 1.0464 2.9739
C -0.6062 0.4175 -1.5717
H 0.0295 -3.8224 2.1145
C -0.5122 0.7065 0.8804
H -1.3535 -0.4466 2.4938
H -0.4340 3.6467 -5.5079
H 0.6491 -0.6649 -0.2914
Cl -2.8976 -1.2065 0.5090
C -0.6829 -2.8117 0.4039
C -0.2123 -2.7917 1.8553
C -0.5550 2.2833 -3.8961
H 0.6421 -0.7288 3.8564
C -0.4869 0.1852 2.3117
C 0.2880 2.2181 -2.8075
H -1.5386 -1.8046 -1.2482
N 1.0114 3.8991 -4.1132
H 0.1684 -3.0835 -0.2292
C 1.2399 3.2355 -2.9865
C 0.7379 -0.5921 2.7818
C -0.3868 -0.3192 -0.2601
O 0.3102 1.3977 -1.7027
H 1.5681 -1.7553 1.1815
H -1.4576 1.2375 0.7577
H -1.0352 -2.5095 2.5143
O -1.4566 0.1785 -2.3858
O 2.5110 0.3614 1.5747
H -1.4147 1.7112 -4.1801
H 2.0624 3.4991 -2.3457
C 1.0324 -1.9291 2.1117
H 1.7232 -2.4678 2.7610
O 2.2136 1.0087 3.6208
H 0.2819 1.4383 0.7415
N -0.0702 3.3079 -4.6379
H -1.4210 -3.6062 0.2882
N 1.9330 0.3211 2.6517

O=C(Oc1cn[nH]c1)[C@H]1CC[C@H]([N+](=O)[O-])CCC[C@@H]1Cl, C12H16ClN3O4

Rotational constants (GHz): 0.496, 0.161, 0.134

36
C12H16ClN3O4
C 4.1508 2.2686 0.2917
H 4.1058 5.2425 0.9856
H 0.1866 0.2261 1.9179
H 0.4129 -0.2066 -0.7768
H -1.9080 1.6970 -0.5379
H 0.7142 -1.9509 0.9191
H -0.1700 -2.0617 -1.3514
H -1.5019 0.0748 1.5331
O 0.0596 2.7932 0.3118
H -1.2100 -3.4372 -1.5270
C -0.2266 0.4470 -0.1892
C -2.5867 -0.2685 -1.0185
O 1.8707 1.4824 0.0032
H -3.1883 -2.1829 -1.6921
H -2.9193 -0.4432 0.0076
C -0.2992 -1.7123 1.2476
N -0.9499 -3.9936 0.8318
H -3.4373 0.1814 -1.5312
C -2.2691 -1.5936 -1.7007
C -1.4946 0.7861 -0.9671
H -0.3802 -2.0185 2.2926
C 2.5878 3.8256 0.5874
N 3.8442 4.3032 0.7542
H 1.7123 4.4344 0.6879
C -1.2638 -2.5742 0.4339
C 2.7643 2.4927 0.2840
O 0.0881 -4.4758 0.4059
H -2.2887 -2.4386 0.7734
C 0.5459 1.7262 0.0512
Cl -1.0126 1.2489 -2.6390
H 4.6803 1.3526 0.0984
C -0.5037 -0.2004 1.1887
H -2.0284 -1.4099 -2.7479
N 4.8054 3.3861 0.5823
C -1.1543 -2.4424 -1.0865
O -1.7364 -4.5586 1.5764

O=C(Oc1cn[nH]c1)[C@H]1CC[C@@H]([N+](=O)[O-])CCC[C@H]1Cl, C12H16ClN3O4

Rotational constants (GHz): 0.604, 0.148, 0.135

36
C12H16ClN3O4
C 1.0121 -2.5406 -3.8232
C -1.5650 1.6456 1.7183
H 1.0906 0.9194 3.8076
H -0.5235 2.5197 3.3395
H 1.9902 0.2385 -0.2241
C -1.2440 -0.7028 0.7216
C -0.7849 1.5088 3.0172
C -2.2174 0.3893 1.1643
C 0.5017 0.6820 2.9223
H -0.8363 -1.2347 1.5771
H -2.8251 0.6869 0.3060
H -2.8990 -0.0110 1.9145
H 1.1673 1.9447 1.2799
H 1.7086 -3.4580 -5.5963
O -0.5271 -2.1360 -1.5914
N 1.7270 -2.6797 -4.9653
H -1.8112 -1.4436 0.1622
C 1.3872 -1.3092 -3.3310
H 2.8434 0.1494 -4.2027
C 1.3653 0.9470 1.6827
Cl 1.8222 -1.6657 1.0910
N -2.6593 2.6532 1.9615
H -0.3390 0.7689 -0.5932
N 2.5237 -1.6390 -5.2424
H -0.9566 2.1309 0.9601
H 0.2876 -0.3816 2.9969
O 1.0278 -0.6213 -2.1938
O -2.6135 3.7003 1.3323
O -3.5198 2.3602 2.7767
H -1.4412 1.0910 3.7804
H 2.4150 0.9462 1.9739
C 2.3218 -0.7904 -4.2418
H 0.3266 -3.2827 -3.4679
C -0.0975 -0.2121 -0.1685
C 0.0810 -1.1263 -1.3731
C 1.2616 -0.0470 0.5289